# Enthalpies of isomers, calculated (gas phase, 298.15 K)

## C6H13BO5 (±2 kJ/mol)

| isomer | relative enthalpy (kJ/mol) |
| --- | --- |
| COC[C@H](C)OC(=O)CB(O)O | 25.7 |
| CC(C)COC(=O)OCB(O)O | 0.0 |
| OB(O)OCCC1COCOC1 | 0.9 |
| COCC(=O)O[C@H](C)CB(O)O | 52.9 |
| C[C@H](CB(O)O)OC(=O)CCO | 5.2 |

## C13H13N5O3 (±4 kJ/mol)

| isomer | relative enthalpy (kJ/mol) |
| --- | --- |
| O=[N+]([O-])c1ccoc1/N=C/[C@H]1CCCCc2nncnc21 | 385.9 |
| O=C(Oc1ccccc1)[C@H]1CCCN1C(=O)c1nn[nH]n1 | 0.0 |

## C9H8N2OS (±2 kJ/mol)

| isomer | relative enthalpy (kJ/mol) |
| --- | --- |
| NC(=O)c1c[nH]c2cc(S)ccc12 | 0.0 |
| N#Cc1ccc(/C(CS)=N/O)cc1 | 242.5 |

## C5H6N2S (±1.5 kJ/mol)

| isomer | relative enthalpy (kJ/mol) |
| --- | --- |
| C=Cc1cc(S)n[nH]1 | 133.9 |
| C=Cc1c[nH]c(S)n1 | 83.1 |
| CSc1ccncn1 | 45.3 |
| Nc1ccncc1S | 19.4 |
| Nc1cccc(S)n1 | 0.0 |
| Nc1cnccc1S | 31.6 |
| Cc1nccc(S)n1 | 20.8 |
| Nc1cncc(S)c1 | 39.5 |
| Nc1ncccc1S | 4.7 |
| CSc1ncccn1 | 48.6 |
| Nc1ccc(S)nc1 | 32.3 |
| C=Cc1cc(S)[nH]n1 | 131.3 |

## C7H16NO2P (±2 kJ/mol)

| isomer | relative enthalpy (kJ/mol) |
| --- | --- |
| CN(C)CC(=O)[C@H](O)P(C)C | 70.8 |
| CP(C)[C@H](O)CC(=O)CCN | 26.5 |
| COCN(C)C(=O)CP(C)C | 30.6 |
| CN(C)[C@H](O)C(=O)CP(C)C | 44.7 |
| CN(CP(C)C)C(=O)CCO | 0.0 |

## C11H20O2S (±1 kJ/mol)

| isomer | relative enthalpy (kJ/mol) |
| --- | --- |
| CC[C@]1(S(C)(=O)=O)CCC[C@@H]2CC[C@@H]21 | 0.0 |
| CC[C@]1(S(C)(=O)=O)CCC[C@H]2CC[C@@H]21 | 19.1 |
| CC[C@]1(S(C)(=O)=O)CCC[C@H]2CC[C@H]21 | 2.7 |
| CC[C@]1(S(C)(=O)=O)CCC[C@@H]2CC[C@H]21 | 26.0 |

## C7H12O (±0.8 kJ/mol)

| isomer | relative enthalpy (kJ/mol) |
| --- | --- |
| CC/C=C/C(=O)CC | 0.0 |
| CC/C=C\C(=O)CC | 8.0 |

## C12H19NO (±3 kJ/mol)

| isomer | relative enthalpy (kJ/mol) |
| --- | --- |
| CC(C)c1cccc(OCN(C)C)c1 | 84.9 |
| CC(C)c1c(O)cncc1C(C)(C)C | 36.0 |
| CC(C)(C)C[C@](N)(O)c1ccccc1 | 0.0 |